**Enthalpies of isomers (computed, isolated molecules, 298.15 K)**

C11H10O (±0.01 eV):

| isomer | relative enthalpy (eV) |
| --- | --- |
| C#C/C=C\c1cccc(OC)c1 | 0.008 |
| C#C/C=C/c1cccc(OC)c1 | 0.000 |

C4H7NO4 (±0.018 eV):

| isomer | relative enthalpy (eV) |
| --- | --- |
| O=C(O)CNCC(=O)O | 0.251 |
| CC(=O)ONCC(=O)O | 1.668 |
| N[C@H](C=O)C(=O)OCO | 1.194 |
| COC(=O)NCC(=O)O | 0.000 |

C11H17N5O3 (±0.013 eV):

| isomer | relative enthalpy (eV) |
| --- | --- |
| N[C@](NO)([C@@H]1CCc2cncnc2C1)[C@H](O)/C=N/O | 0.000 |
| N[C@](NO)([C@H]1CCc2cncnc2C1)[C@@H](O)/C=N\O | 0.080 |
| N[C@](NO)([C@H]1CCc2cncnc2C1)[C@H](O)/C=N/O | 0.091 |
| N[C@](NO)([C@@H]1CCc2cncnc2C1)[C@H](O)/C=N\O | 0.100 |

C6H9NO3 (±0.009 eV):

| isomer | relative enthalpy (eV) |
| --- | --- |
| COC(=O)/C=C/NC(C)=O | 0.242 |
| COC(=O)/C=C\NC(C)=O | 0.000 |

C9H13N3O4S2 (±0.03 eV):

| isomer | relative enthalpy (eV) |
| --- | --- |
| O=C(O)[C@H]1CCC[C@@H](S)[C@@H]1S(=O)(=O)c1cnn[nH]1 | 0.000 |
| C[C@H](S)c1nncc(CCOC=O)c1S(N)(=O)=O | 0.475 |

C6H9NO4 (±0.009 eV):

| isomer | relative enthalpy (eV) |
| --- | --- |
| CC#CC[C@H](O)[C@@H](O)[N+](=O)[O-] | 0.000 |
| CC#CC[C@H](O)[C@H](O)[N+](=O)[O-] | 0.020 |

C14H15F3O (±0.012 eV):

| isomer | relative enthalpy (eV) |
| --- | --- |
| CC(C)/C=C/C(=O)Cc1ccc(C(F)(F)F)cc1 | 0.000 |
| CC(C)/C=C\C(=O)Cc1ccc(C(F)(F)F)cc1 | 0.095 |

C5H6F3NO2 (±0.02 eV):

| isomer | relative enthalpy (eV) |
| --- | --- |
| NC(=O)CCC(=O)C(F)(F)F | 0.000 |
| CC(=O)[C@]1(OC(F)(F)F)CN1 | 1.456 |
| C=CCN(C(=O)O)C(F)(F)F | 0.359 |
| NCC(=O)CC(=O)C(F)(F)F | 0.924 |
| CN(C)C(=O)C(=O)C(F)(F)F | 0.980 |
| N[C@H]1C[C@H](C(F)(F)F)OC1=O | 0.095 |